## Torsional energies, calculated (gas phase, the rest relaxed at each angle, atoms numbered as in the SMILES, hydrogens last, ±0.4 kJ/mol)

### CC[C@H]1CC[C@@H](CCl)CC1

C5-C6-C7-Cl8 angle (degrees)	relative energy (kJ/mol)
-165	0.0
-150	4.9
-135	12.1
-120	16.9
-105	15.8
-90	9.8
-75	3.2
-60	0.5
-45	3.5
-30	11.2
-15	20.2
0	25.9
15	24.9
30	17.4
45	7.8
60	1.5
75	2.1
90	8.8
105	17.8
120	24.1
135	23.5
150	16.4
165	7.0
180	0.6

### OCC(F)(F)F

O1-C2-C3-F4 angle (degrees)	relative energy (kJ/mol)
-165	1.7
-150	7.4
-135	14.1
-120	17.5
-105	14.0
-90	7.5
-75	1.9
-60	0.0
-45	2.0
-30	7.8
-15	14.3
0	17.5
15	14.3
30	7.8
45	2.0
60	0.0
75	1.9
90	7.5
105	14.0
120	17.5
135	14.1
150	7.4
165	1.7
180	0.0